## Bond dissociation enthalpies, computed (gas phase, 298.15 K, some bonds left out, ±0.02 eV)

### C=CC(O)CC#N

| bond | radicals formed | bond dissociation enthalpy (eV) |
| --- | --- | --- |
| C-C | vinyl radical ([CH]=C) + N#CC[CH]O | 4.249 |
| C-O | C=C[CH]CC#N + hydroxyl radical ([OH]) | 3.568 |
| C-C | C=C[CH]O + [CH2]C#N | 2.802 |
| C-C | [CH2]C(O)C=C + [C]#N | 5.276 |
| C-H | [CH]=CC(O)CC#N + hydrogen atom ([H]) | 4.842 |
| C-H | C=[C]C(O)CC#N + hydrogen atom ([H]) | 4.750 |
| C-H | C=C[C](O)CC#N + hydrogen atom ([H]) | 3.573 |
| O-H | C=CC([O])CC#N + hydrogen atom ([H]) | 4.685 |
| C-H | C=CC(O)[CH]C#N + hydrogen atom ([H]) | 4.105 |

### COC(=O)n1cnnc1

| bond | radicals formed | bond dissociation enthalpy (eV) |
| --- | --- | --- |
| C-O | methyl radical ([CH3]) + [O]C(=O)n1cnnc1 | 3.978 |
| C-O | methoxy radical (C[O]) + O=[C]n1cnnc1 | 4.485 |
| C-N | CO[C]=O + C1=NN=C[N]1 | 4.109 |
| C-H | [CH2]OC(=O)n1cnnc1 + hydrogen atom ([H]) | 4.370 |
| C-H | COC(=O)n1[c]nnc1 + hydrogen atom ([H]) | 5.178 |

### OCCSc1nnsn1

| bond | radicals formed | bond dissociation enthalpy (eV) |
| --- | --- | --- |
| C-O | hydroxyl radical ([OH]) + [CH2]CSc1nnsn1 | 4.090 |
| C-C | [CH2]O + [CH2]Sc1nnsn1 | 3.559 |
| C-S | [CH2]CO + [S]c1nnsn1 | 3.319 |
| C-S | OCC[S] + [c]1nnsn1 | 4.006 |
| O-H | [O]CCSc1nnsn1 + hydrogen atom ([H]) | 4.622 |
| C-H | O[CH]CSc1nnsn1 + hydrogen atom ([H]) | 4.094 |
| C-H | OC[CH]Sc1nnsn1 + hydrogen atom ([H]) | 4.205 |

### O=CC1CCCC(S)N1

| bond | radicals formed | bond dissociation enthalpy (eV) |
| --- | --- | --- |
| C-C | formyl radical ([CH]=O) + SC1CCC[CH]N1 | 3.328 |
| C-S | O=CC1CCC[CH]N1 + sulfanyl radical ([SH]) | 3.065 |
| C-H | O=[C]C1CCCC(S)N1 + hydrogen atom ([H]) | 3.898 |
| C-H | O=CC1[CH]CCC(S)N1 + hydrogen atom ([H]) | 4.378 |
| C-H | O=CC1C[CH]CC(S)N1 + hydrogen atom ([H]) | 4.304 |
| C-H | O=CC1CC[CH]C(S)N1 + hydrogen atom ([H]) | 4.314 |
| C-H | O=CC1CCC[C](S)N1 + hydrogen atom ([H]) | 3.867 |
| S-H | O=CC1CCCC([S])N1 + hydrogen atom ([H]) | 3.788 |
| N-H | O=CC1CCCC(S)[N]1 + hydrogen atom ([H]) | 4.205 |

### C=CC(=C)C(=O)O

| bond | radicals formed | bond dissociation enthalpy (eV) |
| --- | --- | --- |
| C-C | vinyl radical ([CH]=C) + C=[C]C(=O)O | 4.975 |
| C-C | C=[C]C=C + O=[C]O | 4.000 |
| C-O | C=CC(=C)[C]=O + hydroxyl radical ([OH]) | 4.659 |
| C-H | [CH]=CC(=C)C(=O)O + hydrogen atom ([H]) | 4.820 |
| C-H | C=[C]C(=C)C(=O)O + hydrogen atom ([H]) | 4.365 |
| C-H | [CH]=C(C=C)C(=O)O + hydrogen atom ([H]) | 4.881 |
| O-H | C=CC(=C)C([O])=O + hydrogen atom ([H]) | 4.724 |

### N#CN1CCN(N)CC1

| bond | radicals formed | bond dissociation enthalpy (eV) |
| --- | --- | --- |
| C-N | [C]#N + NN1CC[N]CC1 | 4.804 |
| N-N | N#CN1CC[N]CC1 + amino radical ([NH2]) | 2.791 |
| C-H | N#CN1[CH]CN(N)CC1 + hydrogen atom ([H]) | 4.146 |
| C-H | N#CN1C[CH]N(N)CC1 + hydrogen atom ([H]) | 4.080 |
| N-H | N#CN1CCN([NH])CC1 + hydrogen atom ([H]) | 3.591 |